Conformers of C(=C/N1CNCC[C@@H]1N[C@@]12CCC[C@H]1CCOC2)/c1cnnnc1, computed (gas phase, atoms numbered as in the SMILES, hydrogens last, from a machine-learned potential, ±0.1 kcal/mol)

| conformer | shape | relative energy (kcal/mol) |
| --- | --- | --- |
| 1 | C1-C2-N3-C4 143°; C7-C8-N9-C10 75°; C8-N9-C10-C11 44°; C2-C1-C19-C20 -18°; N9 on C10 axial; C11 on C10 equatorial; C13 on C14 equatorial | 0.00 |
| 2 | C1-C2-N3-C4 -55°; C7-C8-N9-C10 139°; C8-N9-C10-C11 62°; C2-C1-C19-C20 168° | 2.85 |
| 3 | C1-C2-N3-C4 -59°; C7-C8-N9-C10 148°; C8-N9-C10-C11 54°; C2-C1-C19-C20 168° | 4.52 |
| 4 | C1-C2-N3-C4 -59°; C7-C8-N9-C10 170°; C8-N9-C10-C11 73°; C2-C1-C19-C20 169° | 5.27 |